**Calculated isomers (gas phase, 298.15 K)**

**C12H11NO2 (±0.011 eV)**

isomer: enthalpy above the lowest of these (eV)
O=C(O)[C@H]1C=C[C@@H](c2ccncc2)C=C1: 0.000
O=C(O)[C@H]1C=C[C@H](c2ccncc2)C=C1: 0.032

**C12H12N6 (±0.03 eV)**

Cc1cc(NCn2nnc3ccccc32)cnn1: 0.000
C=C(Cc1cnnc2nn[nH]c12)c1[nH]ccc1C: 0.632

**C15H20N2OS (±0.013 eV)**

C#Cc1n[nH]cc1C[C@@]12CCCCCO[C@@H]1CSC2: 0.000
C#Cc1n[nH]cc1C[C@@]12CCCCCO[C@H]1CSC2: 0.015